## Bonds broken and formed, computed (isolated molecules, 298.15 K, bond dissociation enthalpies in kJ/mol, ±3 kJ/mol)

CC(=O)c1cc2cccc(S(C)(=O)=O)c2[nH]1 + OO → CC(=O)c1cc2cccc(O)c2[nH]1 + CS(=O)(=O)O: ΔH -275.9 kJ/mol
  broken: C-S in CC(=O)c1cc2cccc(S(C)(=O)=O)c2[nH]1 361.8, O-O in OO 209.5
  formed: C-O in CC(=O)c1cc2cccc(O)c2[nH]1 468.9, S-O in CS(=O)(=O)O 378.3